**Geometry, calculated (isolated molecules, Å, at the energy minimum)**

14
C3H7ClN2O
C -0.158 0.450 0.260
H 1.682 0.254 -1.730
N -1.113 0.101 1.270
H 1.125 -1.203 0.899
H -0.739 0.375 -1.816
H -0.084 1.537 0.233
Cl 1.512 -2.059 -1.798
O -2.353 0.742 0.921
H 2.041 0.320 0.740
C 1.090 -0.448 -1.146
N -0.327 -0.169 -1.072
C 1.202 -0.257 0.369
H -1.321 -0.888 1.156
H -2.557 1.244 1.713
SMILES: ON[C@H]1C[C@@H](Cl)N1